**Calculated conformers (isolated molecules, atoms numbered as in the SMILES, hydrogens last, ±0.004 eV)**

N[C@]12CC[C@@H]1[C@@H](B(O)O)NC2:

conformer: shape | energy above the lowest (eV)
1: H12-N1-C2-C3 36°; C5-C6-B7-O8 -77°; C6-B7-O8-H20 179°; C6-B7-O9-H21 3°; hydrogen bond O9-H···N10 2.10 Å | 0.000
2: H12-N1-C2-C3 -67°; C5-C6-B7-O8 75°; C6-B7-O8-H20 0°; C6-B7-O9-H21 -4° | 0.239
3: H12-N1-C2-C3 44°; C5-C6-B7-O8 -86°; C6-B7-O8-H20 177°; C6-B7-O9-H21 -178° | 0.251
4: H12-N1-C2-C3 40°; C5-C6-B7-O8 -165°; C6-B7-O8-H20 -175°; C6-B7-O9-H21 174° | 0.338
5: H12-N1-C2-C3 -81°; C5-C6-B7-O8 17°; C6-B7-O8-H20 174°; C6-B7-O9-H21 -175° | 0.357

OCC[C@H](c1ccccc1)C(F)F:

1: H14-O1-C2-C3 -179°; O1-C2-C3-C4 -59°; C2-C3-C4-C5 -61°; C3-C4-C5-C6 -64°; C3-C4-C11-F12 -65° | 0.000
2: H14-O1-C2-C3 -66°; O1-C2-C3-C4 -59°; C2-C3-C4-C5 -66°; C3-C4-C5-C6 111°; C3-C4-C11-F12 52° | 0.007
3: H14-O1-C2-C3 90°; O1-C2-C3-C4 -56°; C2-C3-C4-C5 -53°; C3-C4-C5-C6 -57°; C3-C4-C11-F12 -61° | 0.034
4: H14-O1-C2-C3 -65°; O1-C2-C3-C4 -60°; C2-C3-C4-C5 -65°; C3-C4-C5-C6 -62°; C3-C4-C11-F12 -174° | 0.039
5: H14-O1-C2-C3 -84°; O1-C2-C3-C4 55°; C2-C3-C4-C5 -179°; C3-C4-C5-C6 -72°; C3-C4-C11-F12 -75° | 0.045

CN(/C=C/CC#N)Cc1ccc(F)cc1:

1: C1-N2-C3-C4 7°; C3-C4-C5-C6 8°; C1-N2-C8-C9 65°; N2-C8-C9-C10 80° | 0.000
2: C1-N2-C3-C4 -7°; C3-C4-C5-C6 -10°; C1-N2-C8-C9 -62°; N2-C8-C9-C10 -72° | 0.002
3: C1-N2-C3-C4 -6°; C3-C4-C5-C6 -118°; C1-N2-C8-C9 -58°; N2-C8-C9-C10 129° | 0.036
4: C1-N2-C3-C4 -6°; C3-C4-C5-C6 -118°; C1-N2-C8-C9 -60°; N2-C8-C9-C10 109° | 0.037
5: C1-N2-C3-C4 -149°; C3-C4-C5-C6 -4°; C1-N2-C8-C9 -148°; N2-C8-C9-C10 -153° | 0.044